Reaction energies (computed, gas phase, 298.15 K, ±2 kJ/mol)

reaction: ΔH (kJ/mol)
C=CCOC=CC1CC1 + Cl (hydrogen chloride) ⇌ ClCCCOC=CC1CC1: -68
C=CCOC=CC1CC1 + [H][H] (hydrogen) ⇌ CCCOC=CC1CC1: -131
C=CCOC=CC1CC1 + Br (hydrogen bromide) ⇌ C=CCOCC(Br)C1CC1: -61
C=CCOC=CC1CC1 + O (water) ⇌ C=CCOC(O)CC1CC1: -64
CC(C)(Br)CC1CC1 + Cl (hydrogen chloride) ⇌ CC(C)(Cl)CC1CC1 + Br (hydrogen bromide): 7
CC(C)(Br)CC1CC1 + ClCl (chlorine) ⇌ CC(C)(Br)C(Cl)C1CC1 + Cl (hydrogen chloride): -123
CC(C)(Br)CC1CC1 + [H][H] (hydrogen) ⇌ CC(C)CC(C)(C)Br: -146
CC(C)(Br)CC1CC1 ⇌ CC(C)=CC1CC1 + Br (hydrogen bromide): 79
C=CCC(O)C#N + Br (hydrogen bromide) ⇌ N#CC(O)CCCBr: -67
C=CCC(O)C#N + O (water) ⇌ C=CCC(O)C(N)=O: -95
C=CCC(O)C#N ⇌ C=CCC(=O)C#N + [H][H] (hydrogen): 87
C=CCC(O)C#N + Cl (hydrogen chloride) ⇌ N#CC(O)CCCCl: -58
CC(C)CC(N)CCO + C (methane) ⇌ CCC (propane) + CCC(N)CCO: 14
CC(C)CC(N)CCO ⇌ CC(C)CC(N)CC=O + [H][H] (hydrogen): 75
CC(C)CC(N)CCO ⇌ C=CC(N)CC(C)C + O (water): 44
CC(C)CC(N)CCO + ClCl (chlorine) ⇌ CC(C)CC(N)CC(O)Cl + Cl (hydrogen chloride): -145